Bond strengths (calculated, gas phase, 298.15 K, some bonds left out, machine-learned potential, ±0.5 kcal/mol)

CS(=O)(=O)C=CCOO:

bond: radicals formed, bond dissociation enthalpy (kcal/mol)
O-O: CS(=O)(=O)C=CC[O] + hydroxyl radical ([OH]), 44.5
C-O: [CH2]C=CS(C)(=O)=O + [O]O, 55.1
C-S: methyl radical ([CH3]) + O=[S](=O)C=CCOO, 72.3
C-S: C[S](=O)=O + [CH]=CCOO, 81.7
O-H: CS(=O)(=O)C=CCO[O] + hydrogen atom ([H]), 87.0
C-H: [CH2]S(=O)(=O)C=CCOO + hydrogen atom ([H]), 104.4
C-H: CS(=O)(=O)C=[C]COO + hydrogen atom ([H]), 105.4
C-H: CS(=O)(=O)[C]=CCOO + hydrogen atom ([H]), 109.5

CSc1ccc(S(C)(=O)=O)nn1:

C-S: CSc1ccc([S](=O)=O)nn1 + methyl radical ([CH3]), 74.0
C-S: methyl radical ([CH3]) + CS(=O)(=O)c1ccc([S])nn1, 76.8
C-S: CSc1cc[c]nn1 + C[S](=O)=O, 77.2
C-S: C[S] + CS(=O)(=O)c1cc[c]nn1, 87.2
C-H: [CH2]Sc1ccc(S(C)(=O)=O)nn1 + hydrogen atom ([H]), 95.7
C-H: [CH2]S(=O)(=O)c1ccc(SC)nn1 + hydrogen atom ([H]), 104.8
C-H: CSc1[c]cc(S(C)(=O)=O)nn1 + hydrogen atom ([H]), 112.4
C-H: CSc1c[c]c(S(C)(=O)=O)nn1 + hydrogen atom ([H]), 114.4